Distorted molecules: calculated positions (Å) and forces (meV/Å, ±9); atoms in the order of the SMILES, hydrogens last

## O=C(O)C/C=N\Cc1ccncc1

Energy above the relaxed shape: 7855 meV

atom	x (Å)	y (Å)	z (Å)	Fx (meV/Å)	Fy (meV/Å)	Fz (meV/Å)
O1	-2.084	-0.807	4.082	437	-7829	6047
C2	-2.018	0.181	3.594	-5363	7370	-5121
O3	-3.033	1.327	3.947	7547	1133	-9170
C4	-1.597	0.315	2.183	3160	5030	-2631
C5	-0.625	-0.751	1.684	-3274	-3643	5112
N6	-0.131	-1.114	0.607	1714	3329	-2774
C7	-0.142	0.098	-0.321	967	1850	-1003
C8	0.839	0.096	-1.454	1926	-5180	-2657
C9	0.824	1.098	-2.578	7545	-13383	865
C10	1.838	0.728	-3.525	-2120	4671	-2343
N11	2.573	-0.332	-3.839	-825	-2713	2316
C12	2.444	-1.417	-2.969	-172	1932	4603
C13	1.697	-1.217	-1.538	-156	7068	-8979
H14	-3.433	1.101	4.648	-4548	-2969	8444
H15	-2.326	0.733	1.334	1145	-1118	2400
H16	-0.904	1.238	2.360	-853	-753	-991
H17	-0.678	-1.618	2.468	485	1360	-1163
H18	0.291	1.168	0.000	-1949	-1984	1155
H19	-1.144	0.162	-0.789	347	361	507
H20	0.363	1.804	-2.236	-4893	8866	1781
H21	1.887	1.578	-4.302	522	-1433	861
H22	3.176	-2.303	-2.989	-1432	1455	-637
H23	1.681	-1.931	-0.871	-213	-3420	3377

## CO[C@H](C)N=O

Energy above the relaxed shape: 4620 meV

atom	x (Å)	y (Å)	z (Å)	Fx (meV/Å)	Fy (meV/Å)	Fz (meV/Å)
C1	-0.847	-1.783	0.067	-917	6575	-7045
O2	0.098	-0.673	0.257	1505	-6668	3566
C3	0.187	0.502	-0.189	-4957	2652	-3625
C4	1.459	1.193	0.074	698	832	-5297
N5	-0.888	1.367	0.214	-3635	-1287	6850
O6	-1.511	0.802	1.460	2564	2687	-5908
H7	-0.474	-2.701	0.290	1261	-2053	869
H8	-0.956	-1.553	-1.275	311	-1650	3155
H9	-1.880	-1.526	0.219	-75	-62	1370
H10	-0.323	0.571	-1.396	1991	-290	1863
H11	1.388	2.228	-0.458	284	-1567	1665
H12	1.796	1.111	1.056	353	211	1509
H13	2.065	0.599	-0.654	616	619	1029